Electron affinities of radicals, calculated (gas phase, 298.15 K, from a machine-learned potential, ±0.5 kcal/mol)

{"radical": "C=CC[N]CCO", "anion": "C=CC[N-]CCO", "electron_affinity_kcal_per_mol": 32.0}
{"radical": "CCCC=CC(=O)[CH]F", "anion": "CCCC=CC(=O)[CH-]F", "electron_affinity_kcal_per_mol": 42.3}
{"radical": "C=CCNCC[O]", "anion": "C=CCNCC[O-]", "electron_affinity_kcal_per_mol": 48.0}
{"radical": "O=C[CH]SC(=O)CF", "anion": "O=C[CH-]SC(=O)CF", "electron_affinity_kcal_per_mol": 53.9}
{"radical": "OC(C[S])CC1CC1", "anion": "OC(C[S-])CC1CC1", "electron_affinity_kcal_per_mol": 57.1}
{"radical": "N=CC[S]", "anion": "N=CC[S-]", "electron_affinity_kcal_per_mol": 57.2}
{"radical": "O=CCSC(=O)[CH]F", "anion": "O=CCSC(=O)[CH-]F", "electron_affinity_kcal_per_mol": 57.3}